Calculated geometry (isolated molecules, Å, at the energy minimum)

29
C7H18OS2Si
H 1.128 -0.789 1.163
H 0.683 0.447 -0.872
H -1.081 -1.013 -3.483
C -3.280 0.226 -1.379
O 1.932 -1.021 0.685
H 3.860 -0.463 0.623
H 3.204 -0.551 2.255
H -0.697 -2.117 0.603
H 2.382 1.558 0.204
Si -1.610 -0.557 -1.098
H -4.055 -0.535 -1.483
H -0.137 -2.050 -2.410
H 2.023 1.417 3.242
C -1.651 -1.614 0.438
H -0.383 1.441 -1.858
H -1.834 -2.413 -2.722
H -3.553 0.871 -0.543
H -3.286 0.832 -2.287
C 2.715 1.259 1.200
H -2.416 -2.386 0.332
C -0.335 0.825 -0.954
C 1.722 1.747 2.244
H 1.667 2.834 2.252
S 0.015 1.127 2.088
C 2.984 -0.238 1.228
C -1.120 -1.603 -2.566
S -0.651 2.022 0.386
H -1.889 -1.030 1.327
H 3.661 1.775 1.385
SMILES: C[Si](C)(C)CSSCCCO

41
C14H19BrN4O2S
N -0.945 -3.505 -4.486
O 0.579 -1.812 2.955
C 0.377 -0.211 4.996
C 2.241 2.591 -0.767
H 2.735 2.200 1.144
H 0.994 1.870 3.039
H -1.679 -1.022 1.329
H 1.563 1.053 -2.218
N -0.676 -0.569 -2.273
H 0.245 -3.043 -2.889
O -1.671 -1.367 3.902
H -0.324 1.588 -0.944
H 0.720 -0.863 0.501
S -0.361 -0.902 3.548
C -0.561 0.483 2.431
H -1.919 0.614 0.755
C -1.123 -1.420 -3.296
C -0.601 -1.048 -1.095
H -0.264 0.576 5.385
N 1.998 2.709 0.669
H -0.930 -2.069 -0.872
C 0.446 1.112 -0.330
C -1.164 -0.081 1.128
H -2.569 -0.050 -4.106
H -3.233 -1.691 -5.893
H 0.437 -1.032 5.706
C -0.078 -0.259 0.060
C -2.101 -1.020 -4.184
C -0.563 -2.685 -3.513
C 1.724 1.211 -1.158
H 3.287 2.756 -1.007
H 1.371 0.158 4.762
C -2.463 -1.929 -5.172
H 1.575 0.472 2.131
H -1.284 1.135 2.922
H -0.066 2.762 0.994
C 0.769 1.208 2.202
N -1.913 -3.134 -5.321
Br 3.060 -0.135 -0.651
C 0.725 2.012 0.914
H 1.640 3.337 -1.294
SMILES: CS(=O)(=O)[C@@H]1C[C@@H](/C=N/c2ccnnc2)[C@@H]2[C@H](Br)CN[C@@H]2C1

41
C14H19BrN4O2S
H -0.794 -1.847 0.285
H -2.656 3.606 1.802
H 3.495 -2.925 -2.365
H 3.176 2.250 1.840
C 2.067 -1.759 0.027
C 2.147 -0.251 0.178
H 1.863 -2.196 1.008
H 2.395 0.187 -0.791
H 2.233 1.196 2.894
H 3.971 0.418 0.828
H 0.431 2.188 1.702
C -0.389 -1.434 -0.643
S 1.335 -1.988 -2.665
C 2.611 -3.180 -2.941
C 2.488 1.409 1.853
O 1.889 -0.685 -2.909
N -1.864 1.177 0.977
C -3.181 1.614 1.184
C -4.284 0.769 1.016
C 0.807 0.318 0.619
H 2.239 -4.171 -2.694
H 3.021 -2.170 -0.307
N -5.802 2.380 1.640
C -4.785 3.221 1.830
H -2.328 0.595 -0.951
H -1.101 -1.658 -1.438
C 0.931 -2.167 -0.923
O 0.182 -2.414 -3.407
N 3.070 0.201 1.227
C 1.191 1.705 1.103
H 2.827 -3.115 -4.005
H 0.742 -3.240 -0.836
Br 1.503 2.924 -0.398
C -3.449 2.893 1.630
C -0.234 0.090 -0.456
H -5.071 4.209 2.162
H 0.109 0.528 -1.398
C -1.582 0.660 -0.152
N -5.541 1.138 1.237
H 0.488 -0.214 1.526
H -4.147 -0.260 0.709
SMILES: CS(=O)(=O)[C@@H]1C[C@@H](/C=N/c2ccnnc2)[C@@H]2[C@H](Br)CN[C@H]2C1

21
C6H10BNO3
O 1.985 0.236 1.649
H -1.004 0.318 2.660
C 1.014 1.843 -0.927
H 1.374 0.670 -2.603
C 0.877 0.572 -1.639
B 0.686 -0.089 1.869
H -0.626 -0.700 -2.471
N 1.092 2.845 -0.356
H 1.414 -0.186 -1.068
O -1.299 -1.615 1.454
C -0.593 0.185 -1.834
H -1.099 0.984 -2.375
H 0.702 -2.323 1.297
C -1.332 -0.093 -0.528
C -0.861 -1.361 0.127
O -0.127 0.709 2.602
H 2.207 1.100 2.006
H -2.398 -0.197 -0.738
C 0.123 -1.407 1.227
H -1.224 0.750 0.157
H -0.910 -2.241 -0.510
SMILES: N#CCCC[C@@H]1O[C@@H]1B(O)O

20
C7H9NO3
H 2.288 -2.073 -2.738
O 1.566 -2.585 -0.619
H -0.132 3.014 0.651
C 0.753 -1.713 -0.812
C -0.726 1.091 1.364
H 1.592 -1.058 -3.979
C 0.615 -1.061 -2.194
O 1.276 0.667 0.210
O -0.306 -0.304 -2.434
C -1.876 0.601 1.842
H -2.538 1.218 2.432
H -0.125 -1.816 1.119
C -0.196 -1.191 0.231
H -2.186 -0.417 1.661
C -0.268 2.497 1.599
N 1.576 -1.439 -3.052
H -0.993 3.039 2.201
H 0.697 2.506 2.103
C 0.197 0.239 0.571
H -1.213 -1.216 -0.157
SMILES: C=C(C)C(=O)CC(=O)C(N)=O